Reaction enthalpies from bond strengths (calculated, isolated molecules, 298.15 K, bond dissociation enthalpies in kcal/mol, ±0.5 kcal/mol)

C=CCC(=O)NCN + OO -> C=CCC(=O)NO + NCO: ΔH -19.5 kcal/mol
  broken: N-C in C=CCC(=O)NCN 93.9, O-O in OO 50.1
  formed: N-O in C=CCC(=O)NO 71.1, C-O in NCO 92.4

C=CCCC(=O)NC + Cl -> C=CCl + CCC(=O)NC: ΔH 7.7 kcal/mol
  broken: C-C in C=CCCC(=O)NC 100.5, Cl-H in Cl 103.0
  formed: C-Cl in C=CCl 94.6, C-H in CCC(=O)NC 101.2

C=CCNC(=O)CBr + Br -> C=CBr + CNC(=O)CBr: ΔH 7.3 kcal/mol
  broken: C-C in C=CCNC(=O)CBr 93.8, Br-H in Br 87.2
  formed: C-Br in C=CBr 79.8, C-H in CNC(=O)CBr 93.9

C=CCNC(=O)CC#N + CCl -> C + C=CC(Cl)NC(=O)CC#N: ΔH -5.5 kcal/mol
  broken: H-C in C=CCNC(=O)CC#N 79.9, C-Cl in CCl 83.6
  formed: H-C in C 104.7, C-Cl in C=CC(Cl)NC(=O)CC#N 64.3

C=CCNC(=O)CF + Br -> O=C(CF)NCBr + C=C: ΔH 6.6 kcal/mol
  broken: C-C in C=CCNC(=O)CF 93.8, Br-H in Br 87.2
  formed: C-Br in O=C(CF)NCBr 63.9, C-H in C=C 110.5

C=CCNC(=O)CSC + F -> CSCF + C=CCNC=O: ΔH 18.9 kcal/mol
  broken: C-C in C=CCNC(=O)CSC 81.4, F-H in F 136.3
  formed: C-F in CSCF 104.7, C-H in C=CCNC=O 94.1